## Heats of reaction (calculated, isolated molecules, 298.15 K, machine-learned potential, ±0.03 eV)

reaction: reaction enthalpy (eV)
ON=CN1CCCNC1 + chlorine, ClCl → ON=CN1CNCC(Cl)C1 + hydrogen chloride, Cl: -1.337
ON=CN1CCc2ccccc2C1 + chlorine, ClCl → ON=CN1CCc2cc(Cl)ccc2C1 + hydrogen chloride, Cl: -1.278
ON=COB(O)c1nnno1 + hydrogen, [H][H] → ONCOB(O)c1nnno1: -0.718
ON=COC1CCC1 + hydrogen, [H][H] → CCC(C)OC=NO: -1.540
ON=COCCc1nncs1 + chlorine, ClCl → ON=COC(Cl)Cc1nncs1 + hydrogen chloride, Cl: -1.244
ON=CON(C=NO)c1ccccc1 + hydrogen, [H][H] → ON=CON(CNO)c1ccccc1: -0.736
ON=COc1nnon1 + hydrogen, [H][H] → ONCOc1nnon1: -0.904
ON=CSc1nn[nH]n1 + hydrogen, [H][H] → ONCSc1nn[nH]n1: -0.685